# Geometry, computed (gas phase, Å, at the energy minimum)

## O=C(O)BCc1ccncc1, C7H8BNO2

19
C7H8BNO2
O 2.084 2.883 1.361
C 1.187 2.070 1.314
O 0.741 1.418 2.402
B 0.537 1.783 -0.092
C 1.069 0.628 -1.000
C 0.038 -0.440 -0.702
C -1.131 -0.550 -1.455
C -2.063 -1.523 -1.121
N -1.921 -2.371 -0.099
C -0.808 -2.249 0.628
C 0.184 -1.310 0.376
H 1.257 1.748 3.152
H -0.358 2.481 -0.442
H 1.041 0.879 -2.058
H 2.063 0.278 -0.731
H -1.307 0.105 -2.298
H -2.969 -1.629 -1.703
H -0.703 -2.938 1.457
H 1.059 -1.263 1.010

Rotational constants (GHz): 2.509, 0.631, 0.555

## O=C(O)CB[C@@H]1CO1, C4H7BO3

15
C4H7BO3
O -0.721 2.027 -1.611
C -0.180 0.972 -1.821
O -0.277 0.335 -3.007
C 0.617 0.203 -0.823
B -0.244 -0.854 -0.048
C 0.040 -1.124 1.442
C -0.061 0.073 2.325
O 1.195 -0.489 2.041
H -0.845 0.886 -3.561
H 1.377 -0.392 -1.343
H 1.126 0.885 -0.147
H -1.133 -1.433 -0.589
H -0.222 -2.059 1.923
H -0.428 -0.078 3.331
H -0.245 1.048 1.888

Rotational constants (GHz): 5.148, 1.004, 0.929

## O=C(O)CBCC(F)(F)F, C4H6BF3O2

16
C4H6BF3O2
O 1.496 -1.971 -0.718
C 0.313 -1.997 -0.495
O -0.232 -2.832 0.415
C -0.701 -1.098 -1.119
B -0.708 0.366 -0.551
C 0.376 0.844 0.472
C 0.268 2.277 0.893
F 1.208 2.618 1.785
F 0.398 3.110 -0.149
F -0.919 2.539 1.460
H 0.501 -3.343 0.783
H -1.702 -1.526 -1.072
H -0.451 -0.985 -2.179
H -1.549 1.106 -0.949
H 0.331 0.221 1.371
H 1.371 0.674 0.054

Rotational constants (GHz): 2.638, 0.579, 0.564

## O=C(O)CBCC(F)F, C4H7BF2O2

16
C4H7BF2O2
O 1.079 -2.432 0.247
C 0.663 -1.655 1.067
O -0.376 -1.949 1.880
C 1.160 -0.263 1.267
B 0.567 0.774 0.246
C -0.410 0.347 -0.895
C -1.067 1.480 -1.622
F -1.859 2.182 -0.761
F -1.882 1.019 -2.610
H -0.653 -2.845 1.650
H 2.244 -0.256 1.128
H 0.965 0.087 2.282
H 0.939 1.903 0.338
H 0.183 -0.238 -1.609
H -1.184 -0.337 -0.536
H -0.369 2.184 -2.073

Rotational constants (GHz): 3.036, 0.703, 0.668

## O=C(O)CBCO, C3H7BO3

14
C3H7BO3
O -1.255 -0.406 2.642
C -0.352 0.119 2.042
O 0.236 1.256 2.481
C 0.216 -0.335 0.744
B -0.458 0.320 -0.508
C 0.002 -0.086 -1.938
O 1.057 -1.042 -1.913
H -0.224 1.496 3.295
H 0.102 -1.417 0.652
H 1.287 -0.130 0.683
H -1.328 1.128 -0.411
H 0.298 0.827 -2.475
H -0.876 -0.468 -2.478
H 1.295 -1.263 -2.814

Rotational constants (GHz): 6.570, 1.137, 1.108

## O=C(O)CBC[SiH3], C3H9BO2Si

16
C3H9BO2Si
O -1.665 -0.218 -1.403
C -1.102 -1.194 -0.975
O -0.753 -2.227 -1.773
C -0.653 -1.390 0.431
B 0.645 -0.570 0.804
C 1.188 0.587 -0.047
Si 0.405 2.172 0.624
H -1.050 -1.991 -2.661
H -1.432 -1.001 1.096
H -0.524 -2.446 0.664
H 1.141 -0.816 1.862
H 0.915 0.554 -1.102
H 2.261 0.748 0.067
H -1.055 2.025 0.767
H 0.982 2.485 1.946
H 0.697 3.282 -0.301

Rotational constants (GHz): 4.014, 1.157, 1.038